## Computed enthalpies of isomers (isolated molecules, 298.15 K)

### C4H6BrNO3 (±0.8 kJ/mol)

isomer: ΔH relative to the lowest isomer listed (kJ/mol)
O=[N+]([O-])[C@@H]1C[C@H](Br)CO1: 3
O=[N+]([O-])[C@@H]1C[C@@H](Br)CO1: 0

### C16H25N3 (±3 kJ/mol)

C=C[C@@H]1CC[C@H]2CC[C@@H]2C[C@@H]1CCCn1cncn1: 167
C[C@@H](c1cc[nH]n1)[C@@H]1CCC[C@H]2[C@H]3CNCC[C@H]3[C@@H]12: 131
CN(c1ccccc1)[C@@H]1CNCC[C@@H]2CCNC[C@H]21: 91
C[C@@H](c1cccc(NN)c1)[C@@H]1CC[C@@H]2NCC[C@@H]2C1: 83
C[C@@H](c1ccncc1)[C@@]12CCCC[C@@H]1NCCNC2: 55
C[C@@H]1CCC[C@H](/N=C/[C@@H]2CCCCc3c[nH]nc32)C1: 43
N[C@@H](CC[C@H]1CCNC1)[C@@H]1CCc2ccncc2C1: 22
C[C@@H](c1cccnc1)[C@H]1C[C@@H]2CCCC[C@]2(CN)N1: 0

### C10H12OS (±2 kJ/mol)

C#CC/C=C/C=C\C=C\[S@@](C)=O: 366
C=CCc1ccc(CC(C)=O)s1: 57
CSc1cccc(/C=C/CO)c1: 52
S[C@@H]1C[C@@H](c2ccccc2)CO1: 14
CSCCc1cccc(C=O)c1: 0

### C5H11N (±1.2 kJ/mol)

CNCC1CC1: 110
C=CCNCC: 80
C=C[C@@H](C)CN: 51
piperidine (C1CCNCC1): 0

### C6H9NO3 (±0.8 kJ/mol)

CC[C@@H]1C(=O)NC(=O)[C@@H]1O: 5
CC[C@@H]1C(=O)NC(=O)[C@H]1O: 0

### C13H21ClN2O4S (±4 kJ/mol)

COCC(=O)[C@@]12CCC[C@H]([N+](=O)[O-])[C@@]1(Cl)[C@](N)(SC)CC2: 322
CN([C@@H]1CCCS1)[C@@]12CC[C@H](Cl)[C@@H]1[C@](O)(C(=O)O)NCO2: 0

### C6H13ClNOP (±1.9 kJ/mol)

CP(C)CC(=N)OCCCl: 74
CP(C)CC(=O)NCCCl: 0

### C8H11F3O3S (±1 kJ/mol)

CS(=O)(=O)[C@@H]1C=CCC[C@@H]1OC(F)(F)F: 2
CS(=O)(=O)[C@@H]1C=CCC[C@H]1OC(F)(F)F: 0